Conformers, calculated (gas phase, atoms numbered as in the SMILES, hydrogens last, ±0.004 eV)

**COCCc1nc(NC(=O)[C@H]2NC[C@H]2OC(C)=O)cc(NN)c1C**

conformer: shape, relative energy (eV)
1: C1-O2-C3-C4 -178°; O2-C3-C4-C5 -178°; C3-C4-C5-N6 -97°; N6-C7-N8-C9 -162°; C7-N8-C9-O10 -10°; hydrogen bond N8-H···O18 2.28 Å, 0.000
2: C1-O2-C3-C4 73°; O2-C3-C4-C5 177°; C3-C4-C5-N6 96°; N6-C7-N8-C9 176°; C7-N8-C9-O10 3°; hydrogen bond N8-H···N12 2.17 Å, 0.012
3: C1-O2-C3-C4 -76°; O2-C3-C4-C5 -176°; C3-C4-C5-N6 94°; N6-C7-N8-C9 -172°; C7-N8-C9-O10 -6°, 0.088
4: C1-O2-C3-C4 -86°; O2-C3-C4-C5 70°; C3-C4-C5-N6 -106°; N6-C7-N8-C9 -163°; C7-N8-C9-O10 -9°; hydrogen bond N8-H···O18 2.30 Å, 0.103
5: C1-O2-C3-C4 -178°; O2-C3-C4-C5 -178°; C3-C4-C5-N6 -102°; N6-C7-N8-C9 -180°; C7-N8-C9-O10 1°; hydrogen bond N8-H···N12 2.17 Å, 0.154

**COCCc1nc(NC(=O)[C@H]2NC[C@@H]2OC(C)=O)cc(NN)c1C**

1: C1-O2-C3-C4 -78°; O2-C3-C4-C5 -177°; C3-C4-C5-N6 1°; N6-C7-N8-C9 -174°; C7-N8-C9-O10 1°; hydrogen bond N8-H···O18 2.09 Å, 0.000
2: C1-O2-C3-C4 -77°; O2-C3-C4-C5 -178°; C3-C4-C5-N6 96°; N6-C7-N8-C9 179°; C7-N8-C9-O10 0°, 0.099
3: C1-O2-C3-C4 -76°; O2-C3-C4-C5 -178°; C3-C4-C5-N6 -89°; N6-C7-N8-C9 31°; C7-N8-C9-O10 -3°; hydrogen bond N8-H···O18 2.02 Å, 0.134
4: C1-O2-C3-C4 179°; O2-C3-C4-C5 180°; C3-C4-C5-N6 85°; N6-C7-N8-C9 -177°; C7-N8-C9-O10 -4°; hydrogen bond N12-H···O10 2.26 Å, 0.157
5: C1-O2-C3-C4 73°; O2-C3-C4-C5 178°; C3-C4-C5-N6 93°; N6-C7-N8-C9 172°; C7-N8-C9-O10 4°, 0.177